Calculated bonds broken and formed (isolated molecules, 298.15 K, bond dissociation enthalpies in kcal/mol, machine-learned potential, ±0.5 kcal/mol)

CC(=O)Nc1ccccc1Cl + OO → CC(=O)NO + Oc1ccccc1Cl
Broken: N-C in CC(=O)Nc1ccccc1Cl 112.3, O-O in OO 50.1
Formed: N-O in CC(=O)NO 70.3, C-O in Oc1ccccc1Cl 114.5
ΔH = 162.4 - 184.8 = -22.4 kcal/mol

C=CCCC(CN)C(=O)O + S → O=C(O)S + C=CCCCCN
Broken: C-C in C=CCCC(CN)C(=O)O 93.1, S-H in S 90.9
Formed: C-S in O=C(O)S 78.1, C-H in C=CCCCCN 99.2
ΔH = 184.0 - 177.3 = 6.7 kcal/mol